**Bond strengths of Cc1cnc(Cc2ccccc2)cn1 (computed, isolated molecules, 298.15 K, ±0.03 eV)**

bond: radicals formed, bond dissociation enthalpy (eV)
- C-H: Cc1cnc([CH]c2ccccc2)cn1 + [H], 3.523
- C-C: Cc1cn[c]cn1 + [CH2]c1ccccc1, 3.806
- C-H: [CH2]c1cnc(Cc2ccccc2)cn1 + [H], 3.931
- C-C: [CH2]c1cnc(C)cn1 + [c]1ccccc1, 3.960
- C-C: [CH3] + [c]1cnc(Cc2ccccc2)cn1, 4.366
- C-H: Cc1cnc(Cc2ccccc2)[c]n1 + [H], 4.621
- C-H: Cc1[c]nc(Cc2ccccc2)cn1 + [H], 4.632
- C-H: Cc1cnc(Cc2c[c]ccc2)cn1 + [H], 4.877
- C-H: Cc1cnc(Cc2[c]cccc2)cn1 + [H], 4.879
- C-H: Cc1cnc(Cc2cc[c]cc2)cn1 + [H], 4.895